## Computed acidities (gas phase, 298.15 K, ±1.9 kJ/mol)

### N#CCC(N)CC#N

{"ion_formed": "N#C[CH-]C(N)CC#N", "atom": "C", "deprotonation_enthalpy_kj_per_mol": 1503}
{"ion_formed": "N#CCC([NH-])CC#N", "atom": "N", "deprotonation_enthalpy_kj_per_mol": 1545}

### CC#CCC(=S)OCS

{"ion_formed": "CC#CCC(=S)OC[S-]", "atom": "S", "deprotonation_enthalpy_kj_per_mol": 1423}

### CC(C)C(C)(C)CN

{"ion_formed": "CC(C)C(C)(C)C[NH-]", "atom": "N", "deprotonation_enthalpy_kj_per_mol": 1643}